# Reaction thermochemistry (calculated, gas phase, 298.15 K, machine-learned potential, ±0.02 eV)

reaction	type	ΔH (eV)
COC(O)Cl = COC(=O)Cl + [H][H]	loss of hydrogen from the alcohol	0.228
COC(O)Cl + ClCl = COC(O)(Cl)Cl + Cl	chlorination of a saturated carbon	-1.156
COC(O)Cl + ClCl = OC(Cl)OCCl + Cl	chlorination of a saturated carbon	-1.296
COC(O)Cl + O = COC(O)O + Cl	exchange of chlorine for hydroxyl	-0.116
CC(C)CC(=O)C(O)C(N)=O + CO = COC(O)(CC(C)C)C(O)C(N)=O	addition of methanol to the carbonyl group	-0.314
CC(C)CC(=O)C(O)C(N)=O + [H][H] = CC(C)CC(O)C(O)C(N)=O	hydrogenation of the C=O bond	-0.569
CC(C)CC(=O)C(O)C(N)=O + C#N = CC(C)CC(O)(C#N)C(O)C(N)=O	addition of hydrogen cyanide to the carbonyl group	-0.373
CC(C)CC(=O)C(O)C(N)=O + ClCl = CC(C)(Cl)CC(=O)C(O)C(N)=O + Cl	chlorination of a saturated carbon	-1.378